**Electron affinities of radicals (calculated, isolated molecules, 298.15 K, ±2 kJ/mol)**

radical,anion,electron affinity (kJ/mol)
CSC1COC(C[O])C1,CSC1COC(C[O-])C1,218
CSC1CC([O])CO1,CSC1CC([O-])CO1,221